Molecules relaxed and distorted, calculated positions (Å). Atoms in the order of the SMILES, hydrogens last

O=C(CF)C[C@H](O)c1ccc(Cl)cc1

187.9 kcal/mol higher:
24
positions
O -1.095 2.755 -1.751
C 0.069 2.264 -1.492
C 1.388 3.219 -1.980
F 2.433 2.586 -1.495
C 0.453 0.855 -0.667
C -0.962 0.225 -0.446
O -1.751 1.221 0.555
C -0.465 -0.890 0.339
C 0.058 -2.073 -0.280
C -0.045 -2.956 0.556
C 0.049 -3.207 1.783
Cl 0.490 -4.739 2.626
C -0.391 -2.037 2.487
C -0.748 -0.952 1.833
H 1.328 4.313 -1.537
H 1.434 3.252 -3.110
H 1.028 1.390 0.397
H 1.222 0.444 -1.270
H -1.469 0.079 -1.281
H -1.894 1.880 -0.034
H -0.008 -2.078 -1.302
H 0.554 -3.985 -0.167
H -0.615 -1.928 3.582
H -1.088 -0.133 2.428

Relaxed:
24
positions
O -0.965 2.773 -1.755
C 0.146 2.362 -1.491
C 1.335 3.163 -1.977
F 2.527 2.527 -1.704
C 0.404 1.115 -0.691
C -0.885 0.382 -0.326
O -1.727 1.208 0.452
C -0.574 -0.867 0.454
C -0.175 -2.023 -0.215
C 0.153 -3.176 0.487
C 0.072 -3.166 1.873
Cl 0.464 -4.603 2.757
C -0.326 -2.028 2.559
C -0.649 -0.880 1.844
H 1.331 4.131 -1.476
H 1.248 3.314 -3.051
H 0.947 1.397 0.215
H 1.082 0.473 -1.258
H -1.394 0.098 -1.253
H -1.976 1.943 -0.119
H -0.128 -2.030 -1.296
H 0.455 -4.075 -0.030
H -0.388 -2.045 3.637
H -0.974 0.008 2.364

O=C(/C=C(\O)C(F)F)CF

Relaxed:
15
positions
O -0.530 1.917 -0.620
C -0.255 0.784 -1.026
C 0.102 -0.303 -0.147
C 0.123 -0.080 1.188
O -0.147 1.076 1.768
C 0.465 -1.142 2.201
F 0.904 -2.260 1.587
F -0.649 -1.463 2.899
C -0.307 0.560 -2.518
F 0.016 -0.734 -2.858
H 0.342 -1.275 -0.541
H -0.369 1.703 1.034
H 1.224 -0.799 2.902
H -1.316 0.777 -2.869
H 0.395 1.239 -3.000

22.2 kcal/mol higher:
15
positions
O -0.461 1.960 -0.680
C -0.222 0.821 -0.986
C 0.175 -0.274 -0.205
C 0.164 -0.147 1.182
O -0.127 1.159 1.777
C 0.446 -1.096 2.211
F 0.873 -2.250 1.587
F -0.601 -1.458 2.885
C -0.313 0.573 -2.589
F 0.003 -0.715 -2.922
H 0.394 -1.257 -0.612
H -0.395 1.737 1.056
H 1.226 -0.819 2.922
H -1.358 0.731 -2.884
H 0.446 1.238 -2.959

O=[N+]([O-])CCCc1ccc(Cl)cc1

32.9 kcal/mol higher:
23
positions
O -0.803 -1.534 3.581
N 0.047 -1.174 2.783
O 0.919 -0.347 3.008
C -0.009 -1.779 1.416
C -1.301 -1.369 0.733
C -1.409 0.140 0.500
C -0.372 0.653 -0.463
C 0.797 1.265 -0.014
C 1.590 1.600 -0.980
C 1.570 1.511 -2.270
Cl 2.777 2.042 -3.391
C 0.412 0.908 -2.746
C -0.549 0.484 -1.838
H 0.873 -1.423 0.893
H 0.038 -2.853 1.568
H -1.340 -1.892 -0.224
H -2.140 -1.719 1.335
H -2.405 0.356 0.111
H -1.323 0.667 1.452
H 0.956 1.399 1.047
H 2.676 2.168 -0.558
H 0.270 0.782 -3.809
H -1.455 0.020 -2.207

Relaxed:
23
positions
O -0.803 -1.534 3.581
N 0.047 -1.174 2.783
O 0.919 -0.347 3.008
C -0.009 -1.779 1.416
C -1.301 -1.369 0.733
C -1.409 0.140 0.500
C -0.372 0.653 -0.463
C 0.797 1.265 -0.014
C 1.771 1.695 -0.909
C 1.570 1.511 -2.270
Cl 2.777 2.042 -3.391
C 0.412 0.908 -2.746
C -0.549 0.484 -1.838
H 0.873 -1.423 0.893
H 0.038 -2.853 1.568
H -1.340 -1.892 -0.224
H -2.140 -1.719 1.335
H -2.405 0.356 0.111
H -1.323 0.667 1.452
H 0.956 1.399 1.047
H 2.676 2.168 -0.558
H 0.270 0.782 -3.809
H -1.455 0.020 -2.207